## Geometry (calculated, isolated molecules, Å, at the energy minimum)

31
C13H13NO4
H 1.87 4.18 -2.53
C 2.35 2.13 -2.98
C 1.90 3.51 -3.39
C -2.27 -1.61 3.21
H 0.90 3.48 -3.82
H 3.17 0.08 -1.37
H 0.12 2.87 -1.61
C 1.74 -0.31 0.63
C -1.07 -1.58 0.69
C 0.49 1.89 -1.36
C -0.98 -1.13 3.05
H -0.61 -1.58 -0.28
C -2.36 -2.07 0.83
C 0.99 -0.54 1.72
O -4.88 -2.99 1.24
O 3.33 1.61 -3.48
H -0.44 -0.77 3.92
C 2.11 0.02 -1.65
C -0.36 -1.10 1.80
H 2.05 -0.62 -2.53
O -4.80 -2.56 3.36
H -0.06 1.32 -0.62
H -2.75 -1.64 4.18
H -2.92 -2.45 -0.01
O 1.37 -0.64 -0.63
H 1.45 -0.26 2.66
H 2.72 0.14 0.73
N -4.31 -2.58 2.24
C 1.57 1.39 -1.95
C -2.94 -2.07 2.09
H 2.60 3.90 -4.13
SMILES: C=C(CO/C=C\c1ccc([N+](=O)[O-])cc1)C(C)=O